Electron affinities of radicals (calculated, isolated molecules, 298.15 K, machine-learned potential, ±0.5 kcal/mol)

{"radical": "C=CC[CH]C(=O)N(C)C", "anion": "C=CC[CH-]C(=O)N(C)C", "electron_affinity_kcal_per_mol": 37.3}